Effects of one substituent (computed, gas phase, 298.15 K, ±2 kJ/mol)

Bond dissociation enthalpy

substituent: molecule, product, bond dissociation enthalpy (kJ/mol)
4-aminophenyl: Nc1ccc(COCc2ccc(N)cc2)cc1, Nc1ccc([CH]OCc2ccc(N)cc2)cc1 + [H], 354.0
trimethylsilyl: C[Si](C)(C)COCc1ccc(N)cc1, C[Si](C)(C)[CH]OCc1ccc(N)cc1 + [H], 379.3
trifluoromethyl: Nc1ccc(COCC(F)(F)F)cc1, Nc1ccc(CO[CH]C(F)(F)F)cc1 + [H], 401.2
propargyl: C#CCCOCc1ccc(N)cc1, C#CC[CH]OCc1ccc(N)cc1 + [H], 402.2
bromo: Nc1ccc(COCBr)cc1, Nc1ccc(CO[CH]Br)cc1 + [H], 408.4

Hydrogenation of the C=N bond with [H][H]

substituent: molecule, product, reaction enthalpy (kJ/mol)
acetoxy: CC(=O)OCC(=N)OCc1ccc([N+](=O)[O-])cc1, CC(=O)OCC(N)OCc1ccc([N+](=O)[O-])cc1, -65.9
cyclobutyl: N=C(CC1CCC1)OCc1ccc([N+](=O)[O-])cc1, NC(CC1CCC1)OCc1ccc([N+](=O)[O-])cc1, -59.8
ethynyl: C#CCC(=N)OCc1ccc([N+](=O)[O-])cc1, C#CCC(N)OCc1ccc([N+](=O)[O-])cc1, -58.1
methoxy: COCC(=N)OCc1ccc([N+](=O)[O-])cc1, COCC(N)OCc1ccc([N+](=O)[O-])cc1, -55.7
dihydroxyboryl: N=C(CB(O)O)OCc1ccc([N+](=O)[O-])cc1, NC(CB(O)O)OCc1ccc([N+](=O)[O-])cc1, -52.8

Proton affinity

substituent: molecule, product, proton affinity (kJ/mol)
ethynyl: C#CCOCF, C#CC[OH+]CF, 746.0
methyl: CCOCF, CC[OH+]CF, 765.6
isopropenyl: C=C(C)COCF, C=C(C)C[OH+]CF, 777.0
phenyl: FCOCc1ccccc1, FC[OH+]Cc1ccccc1, 789.7
hydroxymethyl: OCCOCF, OCC[OH+]CF, 790.5